**Geometry (calculated, isolated molecules, Å, at the energy minimum)**

38
C13H17N3O4S
N -1.962 -1.710 0.219
C -1.643 -0.334 0.307
C 2.001 1.256 1.612
C -2.302 -3.673 -1.166
H 3.728 3.616 1.448
O -0.603 2.005 -0.251
H 2.120 0.351 -0.323
C -2.086 -1.581 -2.231
C 4.168 2.750 0.948
H -2.420 -3.218 1.615
C -2.292 -2.300 -3.401
H 4.178 1.816 -0.980
H -2.291 -1.794 -4.357
C 2.170 2.500 -0.588
H 3.980 3.564 -1.022
H -2.317 -4.321 -0.303
H 1.610 0.367 2.103
O -3.454 0.307 1.669
C -2.105 -2.285 -1.034
H 1.675 3.366 -0.143
H 1.546 2.128 2.084
H 1.867 2.475 -1.636
O -1.397 0.657 2.505
C 1.668 1.243 0.114
C 3.683 2.658 -0.491
O -0.227 -0.161 0.208
H -2.138 0.222 -0.484
N -2.488 -4.298 -2.320
H 5.251 2.853 0.992
H -0.720 -3.177 1.100
C -2.117 0.269 1.629
C 0.173 1.116 -0.016
N -2.492 -3.614 -3.463
H -1.909 -0.518 -2.291
H -1.345 -1.946 2.194
S 3.779 1.266 1.902
H -3.700 0.714 2.510
C -1.592 -2.567 1.338

Structure: CN(c1ccnnc1)[C@H](OC(=O)[C@H]1CCCSC1)C(=O)O